Computed enthalpies of isomers (isolated molecules, 298.15 K):

C10H11F2N (±1 kJ/mol)

isomer: enthalpy above the lowest of these (kJ/mol)
NC/C=C/c1cccc(C(F)F)c1: 0
NC/C=C\c1cccc(C(F)F)c1: 8

C6H11FO (±1.5 kJ/mol)

CC(=O)CC[C@H](C)F: 0
CC(=O)C(C)(C)CF: 18
CC(=O)[C@H](C)CCF: 19

C8H14O4 (±0.9 kJ/mol)

C=CC[C@H](O)[C@H](O)CC(=O)OC: 0
C=CC[C@H](O)[C@@H](O)CC(=O)OC: 8

C11H8 (±2 kJ/mol)

C#CC=C=Cc1ccccc1: 0
C#CCc1ccc(C#C)cc1: 12
C#CCc1cccc(C#C)c1: 13
C#CC1=C[C@H]1c1ccccc1: 78

C5H7NO3S (±0.8 kJ/mol)

C=C[C@H](S/C=C\O)[N+](=O)[O-]: 0
C=C[C@H](S/C=C/O)[N+](=O)[O-]: 11

C12H19F3 (±1 kJ/mol)

FC(F)(F)[C@H]1CC[C@@H]2CCCCC[C@H]2C1: 0
FC(F)(F)[C@H]1CC[C@H]2CCCCC[C@H]2C1: 10
FC(F)(F)[C@H]1CC[C@H]2CCCCC[C@@H]2C1: 10
FC(F)(F)[C@H]1CC[C@@H]2CCCCC[C@@H]2C1: 16

C7H8NO5P (±3 kJ/mol)

NC(=O)c1ccc(OP(=O)(O)O)cc1: 0
O=C(Cc1ccncc1)OP(=O)(O)O: 33
O=[N+]([O-])c1ccc(CP(=O)(O)O)cc1: 356
CP(C)c1nc(C(=O)O)oc1C(=O)O: 383

C9H9FOS (±0.9 kJ/mol)

C=C(F)CO/C=C\c1cccs1: 0
C=C(F)CO/C=C/c1cccs1: 5